## Calculated conformers (isolated molecules, atoms numbered as in the SMILES, hydrogens last, ±0.4 kJ/mol)

### CN[C@@H]1CCCC[C@@H]1S(C)(=O)=O

conformer,shape,relative energy (kJ/mol)
1,C1-N2-C3-C4 -85°; C7-C8-S9-C10 -50°; N2 on C3 axial; S9 on C8 equatorial,0.0
2,C1-N2-C3-C4 -173°; C7-C8-S9-C10 65°; N2 on C3 equatorial; S9 on C8 axial,8.8
3,C1-N2-C3-C4 -63°; C7-C8-S9-C10 82°; N2 on C3 equatorial; S9 on C8 axial; hydrogen bond N2-H···O12 2.09 Å,10.5
4,C1-N2-C3-C4 -77°; C7-C8-S9-C10 -92°; N2 on C3 equatorial; S9 on C8 axial,12.1
5,C1-N2-C3-C4 -76°; C7-C8-S9-C10 81°; N2 on C3 axial; S9 on C8 equatorial,12.7

### CN[C@@H]1CCCC[C@@H]2[C@@H]1O[C@@H]2C(=O)O[C@@H]1CCCCN1

conformer,shape,relative energy (kJ/mol)
1,C1-N2-C3-C4 -71°; O10-C11-C12-O13 163°; C11-C12-O14-C15 -176°; C12-O14-C15-C16 -170°; O14 on C15 equatorial; hydrogen bond N20-H···O13 2.28 Å,0.0
2,C1-N2-C3-C4 -75°; O10-C11-C12-O13 154°; C11-C12-O14-C15 -177°; C12-O14-C15-C16 -85°; O14 on C15 equatorial,10.3
3,C1-N2-C3-C4 -71°; O10-C11-C12-O13 -17°; C11-C12-O14-C15 175°; C12-O14-C15-C16 -82°; O14 on C15 equatorial,10.5
4,C1-N2-C3-C4 -70°; O10-C11-C12-O13 168°; C11-C12-O14-C15 -177°; C12-O14-C15-C16 71°; O14 on C15 equatorial; hydrogen bond N20-H···O13 2.18 Å,15.1
5,C1-N2-C3-C4 -159°; O10-C11-C12-O13 165°; C11-C12-O14-C15 -176°; C12-O14-C15-C16 -82°; O14 on C15 equatorial,20.3

### CN[C@@H]1CCCC[C@@H]2[C@@H]1O[C@@H]2C(=O)O[C@H]1CCCCN1

conformer,shape,relative energy (kJ/mol)
1,C1-N2-C3-C4 -75°; O10-C11-C12-O13 157°; C11-C12-O14-C15 -173°; C12-O14-C15-C16 167°; O14 on C15 equatorial,0.0
2,C1-N2-C3-C4 -75°; O10-C11-C12-O13 156°; C11-C12-O14-C15 -178°; C12-O14-C15-C16 81°; O14 on C15 equatorial,3.6
3,C1-N2-C3-C4 -75°; O10-C11-C12-O13 161°; C11-C12-O14-C15 -178°; C12-O14-C15-C16 83°; O14 on C15 equatorial,3.7
4,C1-N2-C3-C4 -75°; O10-C11-C12-O13 -20°; C11-C12-O14-C15 171°; C12-O14-C15-C16 79°,14.2
5,C1-N2-C3-C4 -155°; O10-C11-C12-O13 167°; C11-C12-O14-C15 -178°; C12-O14-C15-C16 173°,21.8

### CN[C@@H]1CCCC[C@@H]2[C@@H]1O[C@H]2C(=O)O[C@H]1CCCCN1

conformer,shape,relative energy (kJ/mol)
1,C1-N2-C3-C4 -75°; O10-C11-C12-O13 -168°; C11-C12-O14-C15 165°; C12-O14-C15-C16 92°; O14 on C15 equatorial,0.0
2,C1-N2-C3-C4 -77°; O10-C11-C12-O13 -171°; C11-C12-O14-C15 175°; C12-O14-C15-C16 81°; O14 on C15 equatorial,2.9
3,C1-N2-C3-C4 -79°; O10-C11-C12-O13 -162°; C11-C12-O14-C15 174°; C12-O14-C15-C16 -70°; O14 on C15 equatorial; hydrogen bond N20-H···O13 2.20 Å,6.5

### CN[C@@H]1CCCC[C@@H]2[C@@H](C(N)=O)[C@@H]21

conformer,shape,relative energy (kJ/mol)
1,C1-N2-C3-C4 -62°; C8-C9-C10-N11 -143°; C9-C10-N11-H29 15°,0.0
2,C1-N2-C3-C4 73°; C8-C9-C10-N11 -148°; C9-C10-N11-H29 178°,6.1
3,C1-N2-C3-C4 -81°; C8-C9-C10-N11 -149°; C9-C10-N11-H29 -14°,9.4
4,C1-N2-C3-C4 -177°; C8-C9-C10-N11 -146°; C9-C10-N11-H29 172°,11.9

### CN[C@@H]1CCCC[C@@H]2[C@@H](C(N)=O)[C@H]21

conformer,shape,relative energy (kJ/mol)
1,C1-N2-C3-C4 -179°; C8-C9-C10-N11 -159°; C9-C10-N11-H29 -4°,0.0
2,C1-N2-C3-C4 -71°; C8-C9-C10-N11 -156°; C9-C10-N11-H29 -7°,1.7
3,C1-N2-C3-C4 -59°; C8-C9-C10-N11 95°; C9-C10-N11-H29 176°; hydrogen bond N11-H···N2 2.15 Å,2.1
4,C1-N2-C3-C4 66°; C8-C9-C10-N11 90°; C9-C10-N11-H29 9°; hydrogen bond N11-H···N2 2.14 Å,5.1